Conformers of O=[N+]([O-])Cc1cc([C@H](Br)CCCO)cc(F)c1C(F)(F)F (calculated, isolated molecules, atoms numbered as in the SMILES, hydrogens last, ±0.004 eV)

| conformer | shape | ΔE (eV) |
| --- | --- | --- |
| 1 | O1-N2-C4-C5 -153°; N2-C4-C5-C6 -84°; C6-C7-C8-Br9 -120°; C7-C8-C10-C11 -56°; C8-C10-C11-C12 -65°; hydrogen bond O13-H···O3 2.21 Å | 0.000 |
| 2 | O1-N2-C4-C5 -97°; N2-C4-C5-C6 18°; C6-C7-C8-Br9 -129°; C7-C8-C10-C11 -61°; C8-C10-C11-C12 -71° | 0.120 |
| 3 | O1-N2-C4-C5 -85°; N2-C4-C5-C6 -19°; C6-C7-C8-Br9 60°; C7-C8-C10-C11 -61°; C8-C10-C11-C12 -73° | 0.134 |
| 4 | O1-N2-C4-C5 -92°; N2-C4-C5-C6 3°; C6-C7-C8-Br9 62°; C7-C8-C10-C11 -179°; C8-C10-C11-C12 51° | 0.143 |
| 5 | O1-N2-C4-C5 94°; N2-C4-C5-C6 -58°; C6-C7-C8-Br9 -109°; C7-C8-C10-C11 -61°; C8-C10-C11-C12 179° | 0.160 |